Computed bond strengths (isolated molecules, 298.15 K, ±2 kJ/mol)

CC(=O)C=CCC(=O)O

| bond | radicals formed | bond dissociation enthalpy (kJ/mol) |
| --- | --- | --- |
| C-C | [CH3] (methyl radical) + O=[C]C=CCC(=O)O | 354.9 |
| C-C | C[C]=O (acetyl radical) + [CH]=CCC(=O)O | 403.7 |
| C-C | [CH]=CC(C)=O + [CH2]C(=O)O | 405.0 |
| C-C | [CH2]C=CC(C)=O + O=[C]O | 313.5 |
| C-O | CC(=O)C=CC[C]=O + [OH] (hydroxyl radical) | 458.3 |
| C-H | [CH2]C(=O)C=CCC(=O)O + [H] (hydrogen atom) | 403.8 |
| C-H | CC(=O)[C]=CCC(=O)O + [H] (hydrogen atom) | 460.4 |
| C-H | CC(=O)C=[C]CC(=O)O + [H] (hydrogen atom) | 452.0 |
| C-H | CC(=O)C=C[CH]C(=O)O + [H] (hydrogen atom) | 340.1 |
| O-H | CC(=O)C=CCC([O])=O + [H] (hydrogen atom) | 462.8 |

C=COCC(=C)OC

| bond | radicals formed | bond dissociation enthalpy (kJ/mol) |
| --- | --- | --- |
| C-O | [CH]=C (vinyl radical) + C=C(C[O])OC | 416.9 |
| C-O | C=C[O] + [CH2]C(=C)OC | 220.7 |
| C-C | [CH2]OC=C + C=[C]OC | 413.5 |
| C-O | C=[C]COC=C + C[O] (methoxy radical) | 422.1 |
| C-O | C=COCC(=C)[O] + [CH3] (methyl radical) | 259.6 |
| C-H | [CH]=COCC(=C)OC + [H] (hydrogen atom) | 472.3 |
| C-H | C=[C]OCC(=C)OC + [H] (hydrogen atom) | 458.0 |
| C-H | C=CO[CH]C(=C)OC + [H] (hydrogen atom) | 365.4 |
| C-H | [CH]=C(COC=C)OC + [H] (hydrogen atom) | 474.8 |
| C-H | [CH2]OC(=C)COC=C + [H] (hydrogen atom) | 410.1 |